## Conformers, calculated (gas phase, atoms numbered as in the SMILES, hydrogens last, ±0.4 kJ/mol)

### CO/C=C(\C=C/C(N)=O)N(C=O)[C@]1(F)N[C@H]1C

| conformer | shape | relative energy (kJ/mol) |
| --- | --- | --- |
| 1 | C1-O2-C3-C4 -170°; C3-C4-C5-C6 -177°; C5-C6-C7-N8 -139°; C6-C7-N8-H24 23°; C3-C4-N10-C11 -117°; hydrogen bond N15-H···O9 2.10 Å | 0.0 |
| 2 | C1-O2-C3-C4 -175°; C3-C4-C5-C6 -172°; C5-C6-C7-N8 -141°; C6-C7-N8-H24 174°; C3-C4-N10-C11 -119°; hydrogen bond N15-H···O9 2.26 Å | 13.4 |
| 3 | C1-O2-C3-C4 173°; C3-C4-C5-C6 47°; C5-C6-C7-N8 -144°; C6-C7-N8-H24 173°; C3-C4-N10-C11 49° | 24.3 |

### CO/C=C(/CCO)n1nnc(NC(=O)c2cc(C)[nH]n2)n1

| conformer | shape | relative energy (kJ/mol) |
| --- | --- | --- |
| 1 | C1-O2-C3-C4 -168°; C3-C4-C5-C6 -127°; C4-C5-C6-O7 54°; C5-C6-O7-H30 -85°; C3-C4-N8-N9 -78°; hydrogen bond O7-H···N21 2.21 Å | 0.0 |
| 2 | C1-O2-C3-C4 177°; C3-C4-C5-C6 97°; C4-C5-C6-O7 -67°; C5-C6-O7-H30 167°; C3-C4-N8-N9 19° | 11.0 |
| 3 | C1-O2-C3-C4 -180°; C3-C4-C5-C6 -103°; C4-C5-C6-O7 68°; C5-C6-O7-H30 -169°; C3-C4-N8-N9 -176° | 14.7 |
| 4 | C1-O2-C3-C4 -117°; C3-C4-C5-C6 -115°; C4-C5-C6-O7 -178°; C5-C6-O7-H30 -66°; C3-C4-N8-N9 -140° | 16.5 |
| 5 | C1-O2-C3-C4 178°; C3-C4-C5-C6 -105°; C4-C5-C6-O7 67°; C5-C6-O7-H30 -170°; C3-C4-N8-N9 -174° | 20.1 |

### CO/C=C(\CCO)n1nnc(NC(=O)c2cc(C)[nH]n2)n1

| conformer | shape | relative energy (kJ/mol) |
| --- | --- | --- |
| 1 | C1-O2-C3-C4 -179°; C3-C4-C5-C6 -85°; C4-C5-C6-O7 -52°; C5-C6-O7-H30 -40°; C3-C4-N8-N9 -21°; hydrogen bond O7-H···N21 2.17 Å | 0.0 |
| 2 | C1-O2-C3-C4 177°; C3-C4-C5-C6 -106°; C4-C5-C6-O7 -93°; C5-C6-O7-H30 48°; C3-C4-N8-N9 165°; hydrogen bond O7-H···N9 2.01 Å | 1.9 |
| 3 | C1-O2-C3-C4 -169°; C3-C4-C5-C6 -102°; C4-C5-C6-O7 64°; C5-C6-O7-H30 -54°; C3-C4-N8-N9 -175° | 2.2 |
| 4 | C1-O2-C3-C4 -174°; C3-C4-C5-C6 -99°; C4-C5-C6-O7 -178°; C5-C6-O7-H30 72°; C3-C4-N8-N9 -180° | 3.8 |
| 5 | C1-O2-C3-C4 178°; C3-C4-C5-C6 -109°; C4-C5-C6-O7 63°; C5-C6-O7-H30 -172°; C3-C4-N8-N9 -172° | 6.6 |